Computed enthalpies of homolysis (gas phase, 298.15 K, ±0.6 kcal/mol)

C=Cc1cc2ccc([N+](=O)[O-])cc2o1

bond: radicals formed | enthalpy of homolysis (kcal/mol)
- C-C: vinyl radical, [CH]=C + O=[N+]([O-])c1ccc2c[c]oc2c1 | 127.1
- C-H: [CH]=Cc1cc2ccc([N+](=O)[O-])cc2o1 + hydrogen atom, [H] | 113.1
- C-H: C=[C]c1cc2ccc([N+](=O)[O-])cc2o1 + hydrogen atom, [H] | 103.8
- C-H: C=Cc1[c]c2ccc([N+](=O)[O-])cc2o1 + hydrogen atom, [H] | 120.7
- C-H: C=Cc1cc2[c]cc([N+](=O)[O-])cc2o1 + hydrogen atom, [H] | 114.2
- C-H: C=Cc1cc2c[c]c([N+](=O)[O-])cc2o1 + hydrogen atom, [H] | 115.9
- C-H: C=Cc1cc2ccc([N+](=O)[O-])[c]c2o1 + hydrogen atom, [H] | 118.0
- C-N: C=Cc1cc2cc[c]cc2o1 + O=[N+][O-] | 74.2

C=Cc1cc2ccccc2o1

- C-C: vinyl radical, [CH]=C + [c]1cc2ccccc2o1 | 126.5
- C-H: [CH]=Cc1cc2ccccc2o1 + hydrogen atom, [H] | 112.9
- C-H: C=[C]c1cc2ccccc2o1 + hydrogen atom, [H] | 104.0
- C-H: C=Cc1[c]c2ccccc2o1 + hydrogen atom, [H] | 120.2
- C-H: C=Cc1cc2[c]cccc2o1 + hydrogen atom, [H] | 113.4
- C-H: C=Cc1cc2c[c]ccc2o1 + hydrogen atom, [H] | 113.2
- C-H: C=Cc1cc2cc[c]cc2o1 + hydrogen atom, [H] | 113.1
- C-H: C=Cc1cc2ccc[c]c2o1 + hydrogen atom, [H] | 115.0

C=Cc1ccc2cc(-c3ccccc3)oc2c1

- C-C: vinyl radical, [CH]=C + [c]1ccc2cc(-c3ccccc3)oc2c1 | 116.4
- C-C: C=Cc1ccc2c[c]oc2c1 + phenyl radical, [c]1ccccc1 | 128.0
- C-H: [CH]=Cc1ccc2cc(-c3ccccc3)oc2c1 + hydrogen atom, [H] | 110.9
- C-H: C=[C]c1ccc2cc(-c3ccccc3)oc2c1 + hydrogen atom, [H] | 102.1
- C-H: C=Cc1[c]cc2cc(-c3ccccc3)oc2c1 + hydrogen atom, [H] | 112.6
- C-H: C=Cc1c[c]c2cc(-c3ccccc3)oc2c1 + hydrogen atom, [H] | 113.3
- C-H: C=Cc1ccc2[c]c(-c3ccccc3)oc2c1 + hydrogen atom, [H] | 119.8
- C-H: C=Cc1ccc2cc(-c3[c]cccc3)oc2c1 + hydrogen atom, [H] | 112.7
- C-H: C=Cc1ccc2cc(-c3c[c]ccc3)oc2c1 + hydrogen atom, [H] | 112.8
- C-H: C=Cc1ccc2cc(-c3cc[c]cc3)oc2c1 + hydrogen atom, [H] | 113.0
- C-H: C=Cc1[c]c2oc(-c3ccccc3)cc2cc1 + hydrogen atom, [H] | 114.7